## Acidities, calculated (gas phase, 298.15 K, from a machine-learned potential, ±0.5 kcal/mol)

### COCC(N)COC(C)=O

{"ion_formed": "[CH2-]C(=O)OCC(N)COC", "atom": "C", "deprotonation_enthalpy_kcal_per_mol": 367.8}
{"ion_formed": "COCC([NH-])COC(C)=O", "atom": "N", "deprotonation_enthalpy_kcal_per_mol": 386.5}

### COCC(N)CP(C)C

{"ion_formed": "COCC([NH-])CP(C)C", "atom": "N", "deprotonation_enthalpy_kcal_per_mol": 388.1}

### COCC(N)Cc1ccccc1

{"ion_formed": "COCC([NH-])Cc1ccccc1", "atom": "N", "deprotonation_enthalpy_kcal_per_mol": 388.6}

### COCC(N)O

{"ion_formed": "COCC(N)[O-]", "atom": "O", "deprotonation_enthalpy_kcal_per_mol": 369.1}
{"ion_formed": "COCC([NH-])O", "atom": "N", "deprotonation_enthalpy_kcal_per_mol": 383.6}

### COCCC(C)N

{"ion_formed": "COCCC(C)[NH-]", "atom": "N", "deprotonation_enthalpy_kcal_per_mol": 393.0}

### COCCC(N)S(C)(=O)=O

{"ion_formed": "[CH2-]S(=O)(=O)C(N)CCOC", "atom": "C", "deprotonation_enthalpy_kcal_per_mol": 362.3}
{"ion_formed": "COCC[C-](N)S(C)(=O)=O", "atom": "C", "deprotonation_enthalpy_kcal_per_mol": 370.1}

### COCCC(N)c1cccs1

{"ion_formed": "COCCC([NH-])c1cccs1", "atom": "N", "deprotonation_enthalpy_kcal_per_mol": 383.7}